Conformers, calculated (gas phase, atoms numbered as in the SMILES, hydrogens last, from a machine-learned potential, ±0.004 eV)

O=C/C=C/[C@@H]1C[C@H]1c1ccc(F)cc1:

| conformer | shape | energy above the lowest (eV) |
| --- | --- | --- |
| 1 | O1-C2-C3-C4 -180°; C3-C4-C5-C6 -146°; C6-C7-C8-C9 142° | 0.000 |
| 2 | O1-C2-C3-C4 -179°; C3-C4-C5-C6 15°; C6-C7-C8-C9 -150° | 0.026 |
| 3 | O1-C2-C3-C4 -180°; C3-C4-C5-C6 30°; C6-C7-C8-C9 150° | 0.054 |
| 4 | O1-C2-C3-C4 -1°; C3-C4-C5-C6 -147°; C6-C7-C8-C9 -47° | 0.079 |
| 5 | O1-C2-C3-C4 -1°; C3-C4-C5-C6 22°; C6-C7-C8-C9 144° | 0.147 |

O=C/C=C\[C@@H]1C[C@@H]1c1ccc(F)cc1:

| conformer | shape | energy above the lowest (eV) |
| --- | --- | --- |
| 1 | O1-C2-C3-C4 -179°; C3-C4-C5-C6 -148°; C6-C7-C8-C9 37° | 0.000 |
| 2 | O1-C2-C3-C4 -1°; C3-C4-C5-C6 -149°; C6-C7-C8-C9 35° | 0.013 |
| 3 | O1-C2-C3-C4 176°; C3-C4-C5-C6 25°; C6-C7-C8-C9 49° | 0.188 |

O=C/C=C\[C@@H]1C[C@H]1c1ccc(F)cc1:

| conformer | shape | energy above the lowest (eV) |
| --- | --- | --- |
| 1 | O1-C2-C3-C4 -180°; C3-C4-C5-C6 -148°; C6-C7-C8-C9 146° | 0.000 |
| 2 | O1-C2-C3-C4 -179°; C3-C4-C5-C6 -147°; C6-C7-C8-C9 -50° | 0.002 |
| 3 | O1-C2-C3-C4 -11°; C3-C4-C5-C6 -162°; C6-C7-C8-C9 108° | 0.006 |
| 4 | O1-C2-C3-C4 -180°; C3-C4-C5-C6 145°; C6-C7-C8-C9 -152° | 0.076 |
| 5 | O1-C2-C3-C4 -179°; C3-C4-C5-C6 120°; C6-C7-C8-C9 111° | 0.115 |

CS(=O)(=O)[C@@]12CCC[C@]1(C(=O)Oc1cn[nH]c1)CCO2:

| conformer | shape | energy above the lowest (eV) |
| --- | --- | --- |
| 1 | C1-S2-C5-C6 78°; C8-C9-C10-O11 -126°; C9-C10-O12-C13 172°; C10-O12-C13-C14 143° | 0.000 |
| 2 | C1-S2-C5-C6 59°; C8-C9-C10-O11 -134°; C9-C10-O12-C13 176°; C10-O12-C13-C14 172° | 0.016 |
| 3 | C1-S2-C5-C6 60°; C8-C9-C10-O11 29°; C9-C10-O12-C13 -175°; C10-O12-C13-C14 -176° | 0.025 |
| 4 | C1-S2-C5-C6 60°; C8-C9-C10-O11 31°; C9-C10-O12-C13 -173°; C10-O12-C13-C14 -129° | 0.026 |
| 5 | C1-S2-C5-C6 92°; C8-C9-C10-O11 -104°; C9-C10-O12-C13 174°; C10-O12-C13-C14 47° | 0.038 |

C[S@@](=O)c1cc(S)no1:

| conformer | shape | energy above the lowest (eV) |
| --- | --- | --- |
| 1 | C1-S2-C4-C5 -121°; C5-C6-S7-H14 -180° | 0.000 |
| 2 | C1-S2-C4-C5 -121°; C5-C6-S7-H14 3° | 0.047 |

CC(=O)Oc1cccc(NCS(C)(=O)=O)c1:

| conformer | shape | energy above the lowest (eV) |
| --- | --- | --- |
| 1 | C1-C2-O4-C5 -180°; C2-O4-C5-C6 128°; C8-C9-N10-C11 169°; C9-N10-C11-S12 177°; N10-C11-S12-C13 -69° | 0.000 |
| 2 | C1-C2-O4-C5 -179°; C2-O4-C5-C6 91°; C8-C9-N10-C11 15°; C9-N10-C11-S12 -179°; N10-C11-S12-C13 69° | 0.024 |
| 3 | C1-C2-O4-C5 179°; C2-O4-C5-C6 -68°; C8-C9-N10-C11 18°; C9-N10-C11-S12 -180°; N10-C11-S12-C13 70° | 0.024 |
| 4 | C1-C2-O4-C5 -180°; C2-O4-C5-C6 124°; C8-C9-N10-C11 -34°; C9-N10-C11-S12 102°; N10-C11-S12-C13 53° | 0.045 |
| 5 | C1-C2-O4-C5 -179°; C2-O4-C5-C6 -134°; C8-C9-N10-C11 -177°; C9-N10-C11-S12 83°; N10-C11-S12-C13 167° | 0.074 |